Calculated positions (Å), relaxed molecules. Atoms in the order of the SMILES, hydrogens last

# NC(=O)CC(=S)C1CCC1

Bonds of each atom but hydrogen, with their lengths:
N1: C2 1.358, H11 1.004, H12 1.005
C2: N1 1.358, O3 1.215, C4 1.527
O3: C2 1.215
C4: C2 1.527, C5 1.509, H13 1.087, H14 1.088
C5: C4 1.509, S6 1.626, C7 1.489
S6: C5 1.626
C7: C5 1.489, C8 1.559, C10 1.536, H15 1.094
C8: C7 1.559, C9 1.544, H16 1.087, H17 1.090
C9: C8 1.544, C10 1.544, H18 1.087, H19 1.089
C10: C7 1.536, C9 1.544, H20 1.088, H21 1.087

21
NC(=O)CC(=S)C1CCC1
N -2.081 -2.811 -0.009
C -0.789 -2.417 0.127
O -0.069 -2.773 1.038
C -0.305 -1.471 -0.970
C -0.698 -0.063 -0.596
S -2.087 0.598 -1.123
C 0.271 0.618 0.306
C 1.630 1.047 -0.327
C 1.591 2.286 0.594
C 0.071 2.071 0.762
H -2.496 -3.292 0.769
H -2.685 -2.307 -0.634
H -0.749 -1.740 -1.925
H 0.778 -1.567 -1.013
H 0.471 -0.049 1.150
H 2.466 0.359 -0.234
H 1.496 1.323 -1.373
H 1.922 3.231 0.171
H 2.128 2.100 1.523
H -0.501 2.625 0.020
H -0.367 2.231 1.744

# COC(=O)/C=C(/O)CC=O

Bonds of each atom but hydrogen, with their lengths:
C1: O2 1.429, H11 1.085, H12 1.087, H13 1.087
O2: C1 1.429, C3 1.349
C3: O2 1.349, O4 1.214, C5 1.454
O4: C3 1.214
C5: C3 1.454, C6 1.348, H14 1.079
C6: C5 1.348, O7 1.340, C8 1.507
O7: C6 1.340, H15 0.973
C8: C6 1.507, C9 1.497, H16 1.094, H17 1.093
C9: C8 1.497, O10 1.213, H18 1.101
O10: C9 1.213

C5=C6 E: C3 and O7 on opposite sides

18
COC(=O)/C=C(/O)CC=O
C 2.988 1.783 -0.795
O 1.576 1.920 -0.627
C 0.941 0.779 -0.290
O 1.531 -0.272 -0.141
C -0.487 1.014 -0.146
C -1.364 0.044 0.180
O -2.660 0.369 0.288
C -0.962 -1.387 0.430
C -2.032 -2.372 0.785
O -3.218 -2.136 0.885
H 3.347 2.773 -1.055
H 3.210 1.074 -1.589
H 3.450 1.437 0.126
H -0.856 2.014 -0.311
H -3.167 -0.429 0.520
H -0.203 -1.431 1.216
H -0.429 -1.784 -0.438
H -1.665 -3.395 0.961

# C=C[C@@H](N/C=C/c1ccc(F)cc1)P(C)C

Bonds of each atom but hydrogen, with their lengths:
C1: C2 1.333, H17 1.082, H18 1.080
C2: C1 1.333, C3 1.495, H19 1.084
C3: C2 1.495, N4 1.452, P14 1.875, H20 1.101
N4: C3 1.452, C5 1.387, H21 1.008
C5: N4 1.387, C6 1.344, H22 1.084
C6: C5 1.344, C7 1.465, H23 1.083
C7: C6 1.465, C8 1.400, C13 1.400
C8: C7 1.400, C9 1.388, H24 1.083
C9: C8 1.388, C10 1.382, H25 1.080
C10: C9 1.382, F11 1.346, C12 1.383
F11: C10 1.346
C12: C10 1.383, C13 1.389, H26 1.080
C13: C7 1.400, C12 1.389, H27 1.081
P14: C3 1.875, C15 1.829, C16 1.835
C15: P14 1.829, H28 1.090, H29 1.090, H30 1.090
C16: P14 1.835, H31 1.090, H32 1.089, H33 1.090

C3 [C@@H]: H20, N4, P14 clockwise seen from C2
C5=C6 E: N4 and C7 on opposite sides

33
C=C[C@@H](N/C=C/c1ccc(F)cc1)P(C)C
C -1.820 -0.496 2.024
C -1.865 -0.129 0.743
C -1.290 1.142 0.206
N -0.733 0.957 -1.122
C 0.466 0.280 -1.286
C 1.117 -0.441 -0.357
C 2.351 -1.187 -0.615
C 3.165 -1.551 0.464
C 4.355 -2.242 0.279
C 4.732 -2.574 -1.008
F 5.883 -3.244 -1.202
C 3.954 -2.248 -2.104
C 2.763 -1.564 -1.899
P -2.547 2.526 0.067
C -2.914 2.793 1.839
C -4.062 1.616 -0.428
H -1.298 0.098 2.763
H -2.292 -1.407 2.362
H -2.374 -0.750 0.015
H -0.530 1.520 0.908
H -0.808 1.777 -1.704
H 0.862 0.359 -2.292
H 0.732 -0.485 0.654
H 2.861 -1.280 1.467
H 4.985 -2.521 1.111
H 4.272 -2.544 -3.093
H 2.138 -1.342 -2.753
H -3.163 1.862 2.348
H -2.059 3.258 2.330
H -3.759 3.478 1.915
H -4.352 0.861 0.302
H -4.872 2.336 -0.536
H -3.902 1.141 -1.396

# Cc1ccc(/C=C/c2ccccc2)cc1

Bonds of each atom but hydrogen, with their lengths:
C1: C2 1.503, H16 1.089, H17 1.090, H18 1.087
C2: C1 1.503, C3 1.396, C15 1.392
C3: C2 1.396, C4 1.386, H19 1.083
C4: C3 1.386, C5 1.402, H20 1.081
C5: C4 1.402, C6 1.463, C14 1.398
C6: C5 1.463, C7 1.343, H21 1.085
C7: C6 1.343, C8 1.464, H22 1.084
C8: C7 1.464, C9 1.401, C13 1.398
C9: C8 1.401, C10 1.387, H23 1.081
C10: C9 1.387, C11 1.394, H24 1.081
C11: C10 1.394, C12 1.389, H25 1.081
C12: C11 1.389, C13 1.390, H26 1.081
C13: C8 1.398, C12 1.390, H27 1.082
C14: C5 1.398, C15 1.389, H28 1.083
C15: C2 1.392, C14 1.389, H29 1.082

C6=C7 E: C5 and C8 on opposite sides

29
Cc1ccc(/C=C/c2ccccc2)cc1
C -5.481 0.747 -0.031
C -3.991 0.580 -0.133
C -3.218 0.308 0.997
C -1.847 0.126 0.908
C -1.190 0.212 -0.327
C 0.253 0.036 -0.488
C 1.138 -0.221 0.489
C 2.582 -0.400 0.325
C 3.233 -0.320 -0.913
C 4.605 -0.499 -1.007
C 5.362 -0.763 0.133
C 4.731 -0.846 1.368
C 3.356 -0.666 1.459
C -1.967 0.488 -1.456
C -3.341 0.670 -1.361
H -5.767 1.127 0.949
H -5.987 -0.208 -0.176
H -5.850 1.434 -0.788
H -3.699 0.239 1.965
H -1.285 -0.080 1.808
H 0.608 0.129 -1.509
H 0.784 -0.314 1.509
H 2.667 -0.116 -1.811
H 5.087 -0.432 -1.972
H 6.431 -0.902 0.056
H 5.307 -1.051 2.259
H 2.869 -0.731 2.423
H -1.482 0.563 -2.421
H -3.913 0.887 -2.254

# N#Cc1cc(=O)c2ccccc2o1

Bonds of each atom but hydrogen, with their lengths:
N1: C2 1.157
C2: N1 1.157, C3 1.435
C3: C2 1.435, C4 1.345, O13 1.349
C4: C3 1.345, C5 1.463, H14 1.078
C5: C4 1.463, O6 1.218, C7 1.473
O6: C5 1.218
C7: C5 1.473, C8 1.401, C12 1.391
C8: C7 1.401, C9 1.380, H15 1.081
C9: C8 1.380, C10 1.401, H16 1.080
C10: C9 1.401, C11 1.381, H17 1.081
C11: C10 1.381, C12 1.393, H18 1.079
C12: C7 1.391, C11 1.393, O13 1.372
O13: C3 1.349, C12 1.372

18
N#Cc1cc(=O)c2ccccc2o1
N 2.000 -2.324 3.654
C 1.418 -1.889 2.753
C 0.675 -1.377 1.637
C -0.331 -2.059 1.062
C -1.058 -1.492 -0.074
O -1.976 -2.072 -0.626
C -0.573 -0.162 -0.482
C -1.158 0.521 -1.556
C -0.693 1.766 -1.926
C 0.368 2.353 -1.225
C 0.960 1.699 -0.162
C 0.479 0.442 0.198
O 1.109 -0.157 1.259
H -0.606 -3.032 1.437
H -1.975 0.038 -2.073
H -1.145 2.289 -2.756
H 0.731 3.329 -1.515
H 1.778 2.131 0.393

# O=C(CCO)C(=O)Cc1ccco1

Bonds of each atom but hydrogen, with their lengths:
O1: C2 1.214
C2: O1 1.214, C3 1.501, C6 1.538
C3: C2 1.501, C4 1.517, H14 1.093, H15 1.092
C4: C3 1.517, O5 1.415, H16 1.088, H17 1.093
O5: C4 1.415, H18 0.960
C6: C2 1.538, O7 1.207, C8 1.511
O7: C6 1.207
C8: C6 1.511, C9 1.488, H19 1.089, H20 1.089
C9: C8 1.488, C10 1.356, O13 1.364
C10: C9 1.356, C11 1.433, H21 1.075
C11: C10 1.433, C12 1.354, H22 1.075
C12: C11 1.354, O13 1.361, H23 1.074
O13: C9 1.364, C12 1.361

23
O=C(CCO)C(=O)Cc1ccco1
O -0.934 1.528 -0.192
C -1.248 0.465 0.302
C -2.325 -0.427 -0.242
C -3.023 0.181 -1.444
O -2.145 0.357 -2.539
C -0.541 -0.002 1.585
O -1.083 -0.809 2.301
C 0.812 0.612 1.862
C 1.811 0.094 0.888
C 2.374 0.605 -0.235
C 3.229 -0.419 -0.758
C 3.109 -1.472 0.085
O 2.244 -1.183 1.095
H -1.860 -1.380 -0.507
H -3.025 -0.648 0.566
H -3.810 -0.488 -1.786
H -3.486 1.130 -1.162
H -1.523 1.042 -2.283
H 0.744 1.692 1.743
H 1.096 0.363 2.883
H 2.194 1.585 -0.638
H 3.844 -0.373 -1.638
H 3.550 -2.451 0.113